# Calculated electron affinities of radicals (gas phase, 298.15 K, machine-learned potential, ±2 kJ/mol)

radical                  anion                     electron affinity (kJ/mol)
NC(=O)[CH]C(=O)C=CO      NC(=O)[CH-]C(=O)C=CO      314
NC(=O)CC(=O)C=C[O]       NC(=O)CC(=O)C=C[O-]       330
N#C[C]1CC(Cl)CCC1S       N#C[C-]1CC(Cl)CCC1S       205
N#CC1CC(Cl)CCC1[S]       N#CC1CC(Cl)CCC1[S-]       268
O=C([CH]O)C1CC1          O=C([CH-]O)C1CC1          136
[O]CC(=O)C1CC1           O=C(C[O-])C1CC1           222
O=C(CO)[C]1CC1           O=C(CO)[C-]1CC1           201
CO[C]1CC(C(C)C)CCC1=O    CO[C-]1CC(C(C)C)CCC1=O    129
COC1CC(C(C)C)C[CH]C1=O   COC1CC(C(C)C)C[CH-]C1=O   179
[CH2]C(=O)OCC(CCC)N(C)C  [CH2-]C(=O)OCC(CCC)N(C)C  182
O=CC=CO[CH]C(=O)O        O=CC=CO[CH-]C(=O)O        229
[O]C(=O)COC=CC=O         O=CC=COCC(=O)[O-]         404